## Geometry (calculated, gas phase, Å, at the energy minimum)

40
C12H18N4O5S
O 3.572 -0.061 2.048
C -2.484 -0.134 -4.298
N -2.773 -2.077 -2.823
N 3.415 -0.568 -0.141
H 1.821 3.632 1.649
C -1.910 -0.170 -0.721
H 0.600 -2.240 -0.688
H 4.417 -0.574 -0.210
N 0.909 -1.352 -1.070
C 0.802 0.356 2.354
S -3.432 -0.154 0.083
C 2.884 -0.340 1.074
H -3.249 -0.552 -4.947
H 0.242 2.327 2.942
C -0.580 -0.195 2.717
C 2.026 2.575 1.815
O -3.819 -2.586 -3.182
H -2.511 0.950 -4.360
O -1.716 -0.077 -2.068
H 2.825 -0.964 -0.864
H 1.466 0.211 3.206
C 0.580 -0.285 -0.114
H 0.038 2.047 1.225
H 2.504 2.197 0.904
O -1.765 -2.661 -2.472
H -1.051 0.399 3.499
H 0.364 -1.225 -1.914
O 2.909 2.501 2.911
C -1.455 -0.200 1.503
C -0.896 -0.211 0.195
H 1.224 -1.538 1.482
H 0.896 0.656 -0.574
H -0.487 -1.216 3.097
C 0.707 1.860 2.071
H -3.727 -0.253 -2.518
C -2.741 -0.548 -2.875
H -1.503 -0.486 -4.611
C 1.364 -0.486 1.195
N -2.770 -0.179 1.595
H 3.307 1.621 2.883

Structure: C[C@H](Oc1snc2c1[C@H](N)[C@@H](C(N)=O)[C@@H](CCO)C2)[N+](=O)[O-]

51
C14H33N2PSi
H 4.657 -0.341 -1.155
C -2.717 -0.565 0.233
H 3.721 2.732 -2.624
H -2.745 1.597 -2.191
C -1.264 1.079 -0.676
H 5.775 1.016 -1.063
Si 3.514 1.720 -0.368
H -0.371 0.625 2.070
H 1.253 1.659 0.476
H 0.607 -0.746 2.566
C -3.605 0.303 -0.670
C 2.068 0.931 0.538
H -4.499 0.648 -0.150
H 3.267 3.923 0.745
C -0.183 -0.929 0.550
H -1.137 -0.905 2.497
C 2.921 2.255 -2.056
H 2.567 1.396 -2.626
H -3.246 -1.695 2.569
P 1.485 -0.635 -0.240
C -1.309 -0.422 -0.382
C -2.693 1.464 -1.113
H -0.994 1.618 0.232
H -4.807 -1.544 1.733
C 4.081 3.208 0.612
H 2.186 -2.856 0.438
H -3.922 -0.265 -1.541
H 3.540 -1.726 0.451
H -2.992 2.407 -0.656
H -4.049 -3.132 1.935
H -3.423 -2.434 -1.535
C -3.844 -2.079 1.744
N -1.301 -1.131 -1.667
H -2.670 -0.072 1.207
H -1.333 -2.128 -1.483
N -3.118 -1.950 0.491
H 5.301 0.171 0.409
H -0.411 -0.965 -2.123
H 2.097 2.967 -1.976
H -3.952 -3.651 -0.365
H 4.898 3.725 0.107
H 2.289 0.787 1.600
H -0.279 -2.022 0.546
C -3.894 -2.581 -0.568
C -0.278 -0.459 1.998
H -0.514 1.314 -1.433
H 2.381 -1.720 1.788
H -4.921 -2.193 -0.627
C 4.941 0.527 -0.558
H 4.433 2.917 1.603
C 2.489 -1.845 0.710

Structure: C[C@H]([P@](C)C[Si](C)(C)C)[C@]1(N)CCC[C@H]1N(C)C